**Conformers of COC/C=N/C(=O)CC=O (calculated, isolated molecules, atoms numbered as in the SMILES, hydrogens last, from a machine-learned potential, ±0.004 eV)**

conformer: shape | ΔE (eV)
- 1: C1-O2-C3-C4 -68°; O2-C3-C4-N5 140°; C4-N5-C6-O7 -62°; N5-C6-C8-C9 -71°; C6-C8-C9-O10 -3° | 0.000
- 2: C1-O2-C3-C4 70°; O2-C3-C4-N5 -138°; C4-N5-C6-O7 -65°; N5-C6-C8-C9 -75°; C6-C8-C9-O10 -2° | 0.015
- 3: C1-O2-C3-C4 177°; O2-C3-C4-N5 155°; C4-N5-C6-O7 -66°; N5-C6-C8-C9 -80°; C6-C8-C9-O10 -1° | 0.033
- 4: C1-O2-C3-C4 -77°; O2-C3-C4-N5 1°; C4-N5-C6-O7 59°; N5-C6-C8-C9 73°; C6-C8-C9-O10 3° | 0.047
- 5: C1-O2-C3-C4 71°; O2-C3-C4-N5 -140°; C4-N5-C6-O7 -53°; N5-C6-C8-C9 -168°; C6-C8-C9-O10 135° | 0.050